## Conformers (computed, isolated molecules, atoms numbered as in the SMILES, hydrogens last, ±0.1 kcal/mol)

### O=C(O[C@@]12CCCC[C@H]1CCOCC2)c1cccnn1

| conformer | shape | ΔE (kcal/mol) |
| --- | --- | --- |
| 1 | O1-C2-O3-C4 4°; C2-O3-C4-C5 65°; O1-C2-C15-C16 10°; O3 on C4 axial; C14 on C4 equatorial; C10 on C9 equatorial | 0.00 |
| 2 | O1-C2-O3-C4 2°; C2-O3-C4-C5 62°; O1-C2-C15-C16 2°; O3 on C4 axial; C14 on C4 equatorial; C10 on C9 equatorial | 1.11 |
| 3 | O1-C2-O3-C4 3°; C2-O3-C4-C5 56°; O1-C2-C15-C16 -174°; O3 on C4 axial; C14 on C4 equatorial; C10 on C9 equatorial | 2.29 |
| 4 | O1-C2-O3-C4 4°; C2-O3-C4-C5 119°; O1-C2-C15-C16 6°; O3 on C4 axial; C14 on C4 equatorial; C10 on C9 equatorial | 3.56 |
| 5 | O1-C2-O3-C4 1°; C2-O3-C4-C5 62°; O1-C2-C15-C16 179°; O3 on C4 axial; C14 on C4 equatorial; C10 on C9 equatorial | 3.62 |

### CC(=O)N/C=C\c1nnsn1

| conformer | shape | ΔE (kcal/mol) |
| --- | --- | --- |
| 1 | C1-C2-N4-C5 178°; C2-N4-C5-C6 -180°; C5-C6-C7-N8 0°; hydrogen bond N4-H···N8 2.04 Å | 0.00 |
| 2 | C1-C2-N4-C5 0°; C2-N4-C5-C6 180°; C5-C6-C7-N8 180°; hydrogen bond N4-H···N11 2.09 Å | 2.82 |
| 3 | C1-C2-N4-C5 0°; C2-N4-C5-C6 -180°; C5-C6-C7-N8 0°; hydrogen bond N4-H···N8 2.07 Å | 2.95 |